## Conformers (calculated, gas phase, atoms numbered as in the SMILES, hydrogens last, from a machine-learned potential, ±0.004 eV)

### N#C[C@@]1(/N=C/c2ccccc2)CCC[C@H](CNc2cocn2)S1

conformer,shape,energy above the lowest (eV)
1,C2-C3-N4-C5 -4°; N4-C5-C6-C7 -178°; C14-C15-C16-N17 176°; C15-C16-N17-C18 -60°; C16-N17-C18-C19 145°; C2 on C3 axial; N4 on C3 equatorial; C16 on C15 equatorial,0.000
2,C2-C3-N4-C5 -7°; N4-C5-C6-C7 2°; C14-C15-C16-N17 67°; C15-C16-N17-C18 66°; C16-N17-C18-C19 19°; C2 on C3 axial; N4 on C3 equatorial; C16 on C15 equatorial,0.005
3,C2-C3-N4-C5 -7°; N4-C5-C6-C7 1°; C14-C15-C16-N17 64°; C15-C16-N17-C18 170°; C16-N17-C18-C19 -20°; C2 on C3 axial; N4 on C3 equatorial; C16 on C15 equatorial,0.052
4,C2-C3-N4-C5 -8°; N4-C5-C6-C7 -178°; C14-C15-C16-N17 177°; C15-C16-N17-C18 88°; C16-N17-C18-C19 24°; C2 on C3 axial; N4 on C3 equatorial; C16 on C15 equatorial,0.063
5,C2-C3-N4-C5 -6°; N4-C5-C6-C7 -178°; C14-C15-C16-N17 69°; C15-C16-N17-C18 -161°; C16-N17-C18-C19 -140°; C2 on C3 axial; N4 on C3 equatorial; C16 on C15 equatorial,0.077

### N#C[C@@]1(/N=C\c2ccccc2)CCC[C@@H](CNc2cocn2)S1

conformer,shape,energy above the lowest (eV)
1,C2-C3-N4-C5 -79°; N4-C5-C6-C7 62°; C14-C15-C16-N17 -163°; C15-C16-N17-C18 73°; C16-N17-C18-C19 13°; C2 on C3 equatorial; N4 on C3 axial; C16 on C15 equatorial,0.000
2,C2-C3-N4-C5 -81°; N4-C5-C6-C7 55°; C14-C15-C16-N17 -67°; C15-C16-N17-C18 176°; C16-N17-C18-C19 -18°; C2 on C3 equatorial; N4 on C3 axial; C16 on C15 equatorial,0.132
3,C2-C3-N4-C5 -82°; N4-C5-C6-C7 57°; C14-C15-C16-N17 -63°; C15-C16-N17-C18 108°; C16-N17-C18-C19 -23°; C2 on C3 equatorial; N4 on C3 axial; C16 on C15 equatorial,0.138
4,C2-C3-N4-C5 23°; N4-C5-C6-C7 64°; C14-C15-C16-N17 -170°; C15-C16-N17-C18 -177°; C16-N17-C18-C19 -15°; C2 on C3 equatorial; N4 on C3 axial; C16 on C15 equatorial,0.157

### N#C[C@@]1(/N=C\c2ccccc2)CCC[C@H](CNc2cocn2)S1

conformer,shape,energy above the lowest (eV)
1,C2-C3-N4-C5 -29°; N4-C5-C6-C7 137°; C14-C15-C16-N17 66°; C15-C16-N17-C18 66°; C16-N17-C18-C19 21°; C2 on C3 axial; N4 on C3 equatorial; C16 on C15 equatorial,0.000
2,C2-C3-N4-C5 26°; N4-C5-C6-C7 67°; C14-C15-C16-N17 68°; C15-C16-N17-C18 84°; C16-N17-C18-C19 -19°; C2 on C3 axial; N4 on C3 equatorial; C16 on C15 equatorial,0.065
3,C2-C3-N4-C5 74°; N4-C5-C6-C7 122°; C14-C15-C16-N17 61°; C15-C16-N17-C18 65°; C16-N17-C18-C19 19°; C2 on C3 axial; N4 on C3 equatorial; C16 on C15 equatorial,0.101
4,C2-C3-N4-C5 74°; N4-C5-C6-C7 -61°; C14-C15-C16-N17 171°; C15-C16-N17-C18 178°; C16-N17-C18-C19 -151°; C2 on C3 axial; N4 on C3 equatorial; C16 on C15 equatorial,0.145
5,C2-C3-N4-C5 -145°; N4-C5-C6-C7 106°; C14-C15-C16-N17 66°; C15-C16-N17-C18 -175°; C16-N17-C18-C19 17°; C2 on C3 axial; N4 on C3 equatorial; C16 on C15 equatorial,0.180

### CC(=O)Nc1ccc(C(C)=O)cc1C#N

conformer,shape,energy above the lowest (eV)
1,C1-C2-N4-C5 177°; C2-N4-C5-C6 1°; C7-C8-C9-C10 0°,0.000
2,C1-C2-N4-C5 -178°; C2-N4-C5-C6 -1°; C7-C8-C9-C10 180°,0.008
3,C1-C2-N4-C5 1°; C2-N4-C5-C6 35°; C7-C8-C9-C10 178°,0.221
4,C1-C2-N4-C5 -172°; C2-N4-C5-C6 124°; C7-C8-C9-C10 -177°,0.238
5,C1-C2-N4-C5 2°; C2-N4-C5-C6 35°; C7-C8-C9-C10 -2°,0.240

### CC(C)[C@@H]1C[C@@H]1/C=C/S(C)(=O)=O

conformer,shape,energy above the lowest (eV)
1,C1-C2-C4-C5 -87°; C5-C6-C7-C8 150°; C7-C8-S9-C10 114°,0.000
2,C1-C2-C4-C5 -88°; C5-C6-C7-C8 147°; C7-C8-S9-C10 -112°,0.005
3,C1-C2-C4-C5 152°; C5-C6-C7-C8 5°; C7-C8-S9-C10 -113°,0.049
4,C1-C2-C4-C5 -85°; C5-C6-C7-C8 4°; C7-C8-S9-C10 110°,0.062
5,C1-C2-C4-C5 -84°; C5-C6-C7-C8 2°; C7-C8-S9-C10 110°,0.062

### CC(C)[C@@H]1C[C@H]1/C=C/S(C)(=O)=O

conformer,shape,energy above the lowest (eV)
1,C1-C2-C4-C5 153°; C5-C6-C7-C8 -147°; C7-C8-S9-C10 -112°,0.000
2,C1-C2-C4-C5 -85°; C5-C6-C7-C8 -146°; C7-C8-S9-C10 112°,0.003
3,C1-C2-C4-C5 -83°; C5-C6-C7-C8 15°; C7-C8-S9-C10 112°,0.063
4,C1-C2-C4-C5 -83°; C5-C6-C7-C8 35°; C7-C8-S9-C10 -112°,0.069